**Bonds broken and formed, calculated (isolated molecules, 298.15 K, bond dissociation enthalpies in kJ/mol, machine-learned potential, ±2 kJ/mol)**

CSC(C)(C)CCc1ccccc1 + N → Nc1ccccc1 + CCC(C)(C)SC; broken C-C in CSC(C)(C)CCc1ccccc1 429, N-H in N 449; formed C-N in Nc1ccccc1 435, C-H in CCC(C)(C)SC 422; ΔH 878 - 857 = 21 kJ/mol